Conformers, calculated (isolated molecules, atoms numbered as in the SMILES, hydrogens last, from a machine-learned potential, ±0.1 kcal/mol)

**COCCC(=O)[C@@H](O)COC**

conformer	shape	relative energy (kcal/mol)
1	C1-O2-C3-C4 -175°; O2-C3-C4-C5 62°; C3-C4-C5-O6 65°; C4-C5-C7-O8 167°; C5-C7-O8-H20 7°; hydrogen bond O8-H···O6 1.98 Å	0.00
2	C1-O2-C3-C4 180°; O2-C3-C4-C5 180°; C3-C4-C5-O6 7°; C4-C5-C7-O8 177°; C5-C7-O8-H20 0°; hydrogen bond O8-H···O6 1.95 Å	0.35
3	C1-O2-C3-C4 -68°; O2-C3-C4-C5 -46°; C3-C4-C5-O6 124°; C4-C5-C7-O8 178°; C5-C7-O8-H20 0°; hydrogen bond O8-H···O6 1.95 Å	0.55
4	C1-O2-C3-C4 176°; O2-C3-C4-C5 -65°; C3-C4-C5-O6 -53°; C4-C5-C7-O8 169°; C5-C7-O8-H20 7°; hydrogen bond O8-H···O6 1.99 Å	0.93
5	C1-O2-C3-C4 77°; O2-C3-C4-C5 82°; C3-C4-C5-O6 108°; C4-C5-C7-O8 -5°; C5-C7-O8-H20 61°; hydrogen bond O8-H···O2 1.87 Å	1.10

**COCCC(=O)[C@@H](O)OC(F)(F)F**

conformer	shape	relative energy (kcal/mol)
1	C1-O2-C3-C4 179°; O2-C3-C4-C5 -52°; C3-C4-C5-O6 143°; C4-C5-C7-O8 178°; C5-C7-O8-H22 15°; hydrogen bond O8-H···O6 2.00 Å	0.00
2	C1-O2-C3-C4 -179°; O2-C3-C4-C5 179°; C3-C4-C5-O6 3°; C4-C5-C7-O8 172°; C5-C7-O8-H22 19°; hydrogen bond O8-H···O6 2.04 Å	1.02
3	C1-O2-C3-C4 -76°; O2-C3-C4-C5 -66°; C3-C4-C5-O6 -99°; C4-C5-C7-O8 -80°; C5-C7-O8-H22 50°; hydrogen bond O8-H···O2 1.78 Å	1.09
4	C1-O2-C3-C4 82°; O2-C3-C4-C5 65°; C3-C4-C5-O6 90°; C4-C5-C7-O8 173°; C5-C7-O8-H22 17°; hydrogen bond O8-H···O6 2.03 Å	1.30
5	C1-O2-C3-C4 -178°; O2-C3-C4-C5 60°; C3-C4-C5-O6 77°; C4-C5-C7-O8 168°; C5-C7-O8-H22 20°; hydrogen bond O8-H···O6 2.06 Å	1.78

**COCCC(=O)[C@@H](O)c1ccc(C#N)cc1**

conformer	shape	relative energy (kcal/mol)
1	C1-O2-C3-C4 177°; O2-C3-C4-C5 -60°; C3-C4-C5-O6 -77°; C4-C5-C7-O8 -29°; C5-C7-O8-H25 -40°; hydrogen bond O8-H···O2 1.89 Å	0.00
2	C1-O2-C3-C4 -170°; O2-C3-C4-C5 76°; C3-C4-C5-O6 113°; C4-C5-C7-O8 -29°; C5-C7-O8-H25 66°; hydrogen bond O8-H···O2 1.88 Å	0.63
3	C1-O2-C3-C4 -77°; O2-C3-C4-C5 -64°; C3-C4-C5-O6 -48°; C4-C5-C7-O8 176°; C5-C7-O8-H25 0°; hydrogen bond O8-H···O6 1.96 Å	0.99
4	C1-O2-C3-C4 179°; O2-C3-C4-C5 -179°; C3-C4-C5-O6 6°; C4-C5-C7-O8 -179°; C5-C7-O8-H25 -5°; hydrogen bond O8-H···O6 1.95 Å	1.10
5	C1-O2-C3-C4 179°; O2-C3-C4-C5 -53°; C3-C4-C5-O6 133°; C4-C5-C7-O8 180°; C5-C7-O8-H25 -3°; hydrogen bond O8-H···O6 1.95 Å	1.45

**COc1ccc([C@@H](O)C(=O)CC#N)cc1**

conformer	shape	relative energy (kcal/mol)
1	C1-O2-C3-C4 -1°; C5-C6-C7-O8 131°; C6-C7-O8-H22 122°; C6-C7-C9-O10 -120°; C7-C9-C11-C12 41°; hydrogen bond O8-H···O10 2.01 Å	0.00
2	C1-O2-C3-C4 -180°; C5-C6-C7-O8 135°; C6-C7-O8-H22 123°; C6-C7-C9-O10 -120°; C7-C9-C11-C12 44°; hydrogen bond O8-H···O10 2.01 Å	0.24
3	C1-O2-C3-C4 180°; C5-C6-C7-O8 136°; C6-C7-O8-H22 130°; C6-C7-C9-O10 -126°; C7-C9-C11-C12 165°; hydrogen bond O8-H···O10 2.01 Å	1.42
4	C1-O2-C3-C4 179°; C5-C6-C7-O8 136°; C6-C7-O8-H22 127°; C6-C7-C9-O10 -125°; C7-C9-C11-C12 -94°; hydrogen bond O8-H···O10 2.02 Å	1.92

**COc1ccc([C@@H](O)C(=O)CC(C)(C)C)cc1**

conformer	shape	relative energy (kcal/mol)
1	C1-O2-C3-C4 180°; C5-C6-C7-O8 -53°; C6-C7-O8-H24 118°; C6-C7-C9-O10 -116°; C7-C9-C11-C12 107°; hydrogen bond O8-H···O10 1.96 Å	0.00
2	C1-O2-C3-C4 0°; C5-C6-C7-O8 -49°; C6-C7-O8-H24 117°; C6-C7-C9-O10 -115°; C7-C9-C11-C12 107°; hydrogen bond O8-H···O10 1.96 Å	0.01
3	C1-O2-C3-C4 1°; C5-C6-C7-O8 135°; C6-C7-O8-H24 129°; C6-C7-C9-O10 -127°; C7-C9-C11-C12 159°; hydrogen bond O8-H···O10 1.96 Å	0.30
4	C1-O2-C3-C4 -179°; C5-C6-C7-O8 169°; C6-C7-O8-H24 -170°; C6-C7-C9-O10 101°; C7-C9-C11-C12 135°	3.60

**COc1ccc([C@@H](O)C(=O)C[C@@H]2CO2)cc1**

conformer	shape	relative energy (kcal/mol)
1	C1-O2-C3-C4 -179°; C5-C6-C7-O8 136°; C6-C7-O8-H23 125°; C6-C7-C9-O10 -121°; C7-C9-C11-C12 97°; hydrogen bond O8-H···O10 1.98 Å	0.00
2	C1-O2-C3-C4 0°; C5-C6-C7-O8 135°; C6-C7-O8-H23 124°; C6-C7-C9-O10 -122°; C7-C9-C11-C12 170°; hydrogen bond O8-H···O10 1.97 Å	0.16
3	C1-O2-C3-C4 -180°; C5-C6-C7-O8 138°; C6-C7-O8-H23 127°; C6-C7-C9-O10 -125°; C7-C9-C11-C12 87°; hydrogen bond O8-H···O10 1.97 Å	0.18
4	C1-O2-C3-C4 0°; C5-C6-C7-O8 126°; C6-C7-O8-H23 122°; C6-C7-C9-O10 -120°; C7-C9-C11-C12 -166°; hydrogen bond O8-H···O10 1.97 Å	0.67
5	C1-O2-C3-C4 0°; C5-C6-C7-O8 119°; C6-C7-O8-H23 121°; C6-C7-C9-O10 -119°; C7-C9-C11-C12 -147°; hydrogen bond O8-H···O10 1.98 Å	0.69